## Conformers (calculated, isolated molecules, atoms numbered as in the SMILES, hydrogens last, machine-learned potential, ±0.4 kJ/mol)

### O=C(Nc1nnnc2c1CCNCN2)[C@@H]1CSC[C@H]2CCC[C@@H]21

| conformer | shape | energy above the lowest (kJ/mol) |
| --- | --- | --- |
| 1 | O1-C2-N3-C4 6°; C2-N3-C4-N5 133°; O1-C2-C15-C16 123°; C2 on C15 axial; C20 on C19 equatorial; C22 on C23 equatorial | 0.00 |
| 2 | O1-C2-N3-C4 16°; C2-N3-C4-N5 130°; O1-C2-C15-C16 41° | 7.08 |
| 3 | O1-C2-N3-C4 164°; C2-N3-C4-N5 -14°; O1-C2-C15-C16 120°; C2 on C15 axial; C20 on C19 equatorial; C22 on C23 equatorial | 12.92 |
| 4 | O1-C2-N3-C4 19°; C2-N3-C4-N5 126°; O1-C2-C15-C16 26° | 20.75 |

### C#CN1C[C@@H]2C[C@@H](C(C)(C)CF)CN[C@@]2(NN)[C@@H]2NCN[C@H]21

| conformer | shape | energy above the lowest (kJ/mol) |
| --- | --- | --- |
| 1 | C6-C7-C8-C9 67°; C7-C8-C11-F12 -176°; N14-C15-N16-N17 55°; C15-N16-N17-H42 173° | 0.00 |
| 2 | C6-C7-C8-C9 71°; C7-C8-C11-F12 -55°; N14-C15-N16-N17 48°; C15-N16-N17-H42 79° | 5.11 |
| 3 | C6-C7-C8-C9 71°; C7-C8-C11-F12 58°; N14-C15-N16-N17 47°; C15-N16-N17-H42 80° | 6.31 |
| 4 | C6-C7-C8-C9 72°; C7-C8-C11-F12 -70°; N14-C15-N16-N17 62°; C15-N16-N17-H42 -92°; hydrogen bond N17-H···N19 2.13 Å | 11.41 |
| 5 | C6-C7-C8-C9 -50°; C7-C8-C11-F12 178°; N14-C15-N16-N17 62°; C15-N16-N17-H42 -93°; hydrogen bond N17-H···N19 2.15 Å | 11.80 |

### C#CN1C[C@@H]2C[C@@H](C(C)(C)CF)CN[C@@]2(NN)[C@H]2NCN[C@@H]21

| conformer | shape | energy above the lowest (kJ/mol) |
| --- | --- | --- |
| 1 | C6-C7-C8-C9 73°; C7-C8-C11-F12 59°; N14-C15-N16-N17 65°; C15-N16-N17-H42 -167°; hydrogen bond N14-H···N19 2.27 Å | 0.00 |
| 2 | C6-C7-C8-C9 -53°; C7-C8-C11-F12 -74°; N14-C15-N16-N17 51°; C15-N16-N17-H42 -30°; hydrogen bond N14-H···N19 2.23 Å; hydrogen bond N17-H···N14 2.29 Å | 1.54 |
| 3 | C6-C7-C8-C9 -168°; C7-C8-C11-F12 -175°; N14-C15-N16-N17 52°; C15-N16-N17-H42 -31°; hydrogen bond N14-H···N19 2.23 Å; hydrogen bond N17-H···N14 2.29 Å | 2.63 |
| 4 | C6-C7-C8-C9 -165°; C7-C8-C11-F12 -55°; N14-C15-N16-N17 64°; C15-N16-N17-H42 -70°; hydrogen bond N14-H···N19 2.24 Å | 3.25 |
| 5 | C6-C7-C8-C9 68°; C7-C8-C11-F12 73°; N14-C15-N16-N17 54°; C15-N16-N17-H42 81° | 5.31 |

### C#CN1C[C@@H]2C[C@@H](C(C)(C)CF)CN[C@]2(NN)[C@H]2NCN[C@@H]21

| conformer | shape | energy above the lowest (kJ/mol) |
| --- | --- | --- |
| 1 | C6-C7-C8-C9 -57°; C7-C8-C11-F12 55°; N14-C15-N16-N17 -57°; C15-N16-N17-H42 -174° | 0.00 |
| 2 | C6-C7-C8-C9 65°; C7-C8-C11-F12 -177°; N14-C15-N16-N17 -57°; C15-N16-N17-H42 -173° | 0.81 |
| 3 | C6-C7-C8-C9 -179°; C7-C8-C11-F12 -59°; N14-C15-N16-N17 55°; C15-N16-N17-H42 166° | 9.61 |
| 4 | C6-C7-C8-C9 61°; C7-C8-C11-F12 75°; N14-C15-N16-N17 -171°; C15-N16-N17-H42 89°; C4 on C5 axial; C8 on C7 equatorial; N16 on C15 axial; C18 on C15 equatorial | 13.02 |
| 5 | C6-C7-C8-C9 68°; C7-C8-C11-F12 177°; N14-C15-N16-N17 -53°; C15-N16-N17-H42 98°; C4 on C5 axial; C8 on C7 equatorial; N16 on C15 axial; C18 on C15 equatorial; hydrogen bond N17-H···N19 2.30 Å | 17.46 |